## Vibrations (computed, isolated molecules, harmonic)

### N#C[C@@H]1C[C@H](C=O)OC1=O, C6H5NO3

Vibrational wavenumbers, cm⁻¹: 60, 74, 101, 139, 228, 252, 386, 403, 426, 494, 510, 602, 673, 748, 818, 913, 947, 996, 1055, 1091, 1107, 1127, 1179, 1201, 1271, 1289, 1334, 1357, 1379, 1407, 1502, 1791, 1878, 2307, 2962, 3059, 3073, 3085, 3159
Zero-point energy: 277.4 kJ/mol
Entropy at 298.15 K (vibrations below 60 cm^-1 counted as 60): 397.4 J/(mol K)
Rotational constants (GHz): 2.644, 0.874, 0.699

### C#C[C@@H]1CCC(=O)[C@@H](OC)C1, C9H12O2

Vibrational wavenumbers, cm⁻¹: 61, 87, 100, 137, 153, 188, 242, 268, 310, 364, 411, 465, 467, 501, 537, 623, 649, 651, 728, 758, 816, 872, 950, 960, 987, 1030, 1060, 1098, 1118, 1150, 1153, 1187, 1194, 1225, 1272, 1284, 1297, 1322, 1354, 1358, 1364, 1376, 1401, 1472, 1480, 1484, 1503, 1504, 1515, 1778, 2173, 3007, 3030, 3040, 3048, 3049, 3059, 3069, 3103, 3110, 3128, 3149, 3463
Zero-point energy: 506.6 kJ/mol
Entropy at 298.15 K (vibrations below 60 cm^-1 counted as 60): 431.8 J/(mol K)
Rotational constants (GHz): 1.929, 0.759, 0.644

### CC(=O)OCN(C)C(=O)CC(C)(C)C, C10H19NO3

Vibrational wavenumbers, cm⁻¹: 22, 41, 48, 58, 77, 106, 112, 148, 154, 179, 207, 230, 258, 284, 300, 317, 340, 347, 383, 401, 409, 468, 504, 512, 592, 603, 652, 702, 776, 841, 851, 925, 940, 951, 956, 964, 965, 1004, 1037, 1055, 1068, 1073, 1081, 1140, 1157, 1203, 1241, 1260, 1297, 1302, 1332, 1348, 1373, 1398, 1400, 1404, 1421, 1433, 1438, 1460, 1471, 1480, 1484, 1487, 1488, 1494, 1500, 1509, 1517, 1517, 1530, 1532, 1737, 1804, 3015, 3020, 3025, 3029, 3057, 3066, 3068, 3091, 3094, 3096, 3105, 3120, 3131, 3141, 3144, 3147, 3173, 3183, 3184
Zero-point energy: 753.6 kJ/mol
Entropy at 298.15 K (vibrations below 60 cm^-1 counted as 60): 548.5 J/(mol K)
Rotational constants (GHz): 1.139, 0.371, 0.322

### O=C1NC(=O)[C@@H](Br)N1, C3H3BrN2O2

Vibrational wavenumbers, cm⁻¹: 78, 139, 163, 300, 395, 471, 539, 563, 611, 642, 721, 766, 782, 919, 983, 1097, 1197, 1226, 1311, 1362, 1403, 1420, 1835, 1872, 3161, 3653, 3661
Zero-point energy: 187.0 kJ/mol
Entropy at 298.15 K (vibrations below 60 cm^-1 counted as 60): 361.8 J/(mol K)
Rotational constants (GHz): 2.402, 1.023, 0.788